A relaxed molecule, computed positions (Å). Atoms in the order of the SMILES, hydrogens last

## N=C(C[C@@H]1CO1)OCCCO

Bonds of each atom but hydrogen, with their lengths:
N1: C2 1.266, H12 1.014
C2: N1 1.266, C3 1.507, O7 1.352
C3: C2 1.507, C4 1.498, H13 1.091, H14 1.091
C4: C3 1.498, C5 1.460, O6 1.432, H15 1.085
C5: C4 1.460, O6 1.429, H16 1.082, H17 1.082
O6: C4 1.432, C5 1.429
O7: C2 1.352, C8 1.441
C8: O7 1.441, C9 1.512, H18 1.090, H19 1.090
C9: C8 1.512, C10 1.520, H20 1.091, H21 1.092
C10: C9 1.520, O11 1.418, H22 1.088, H23 1.096
O11: C10 1.418, H24 0.961

Positions:
N1 -0.294 1.850 0.616
C2 0.209 0.785 0.153
C3 1.370 0.624 -0.795
C4 1.648 1.868 -1.581
C5 3.012 2.282 -1.899
O6 2.275 2.937 -0.864
O7 -0.271 -0.428 0.510
C8 -1.345 -0.417 1.470
C9 -1.732 -1.851 1.751
C10 -2.238 -2.597 0.527
O11 -1.202 -2.947 -0.375
H12 0.213 2.657 0.269
H13 2.252 0.345 -0.216
H14 1.155 -0.202 -1.475
H15 0.852 2.200 -2.239
H16 3.838 1.675 -1.552
H17 3.197 2.885 -2.778
H18 -1.005 0.103 2.365
H19 -2.177 0.149 1.052
H20 -0.886 -2.392 2.177
H21 -2.522 -1.829 2.505
H22 -2.703 -3.534 0.827
H23 -3.001 -1.993 0.022
H24 -0.645 -2.170 -0.468